Distorted molecules: calculated positions (Å), relaxed positions (Å), forces (eV/Å, ±0.009) and work on the way back, half of force times distance (eV); atoms in the order of the SMILES, hydrogens last

C=C[C@@H](CCl)C[C@H](C=C)c1ccc([N+](=O)[O-])cc1

34
positions, relaxed positions, forces, work
C 2.866 0.202 -1.645 2.866 0.202 -1.645 0.009 0.031 0.007 0.000
C 1.826 -0.497 -2.096 1.826 -0.497 -2.096 -0.006 -0.023 -0.016 0.000
C 0.393 -0.066 -1.971 0.393 -0.066 -1.971 0.012 0.002 -0.026 0.000
C -0.126 0.249 -3.370 -0.126 0.249 -3.370 0.004 -0.009 0.017 0.000
Cl -1.783 0.919 -3.338 -1.783 0.919 -3.338 -0.010 0.004 0.000 0.000
C -0.454 -1.144 -1.296 -0.454 -1.144 -1.296 -0.018 0.079 0.021 0.000
C -0.044 -1.420 0.149 -0.044 -1.420 0.149 0.317 0.060 0.122 0.000
C -0.851 -2.515 0.799 -0.851 -2.515 0.799 -0.028 0.024 0.056 0.000
C -1.883 -3.162 0.258 -1.883 -3.162 0.258 0.040 0.036 -0.004 0.000
C -0.124 -0.165 0.996 -0.124 -0.165 0.996 -4.514 -0.720 -1.433 0.000
C -1.349 0.479 1.184 -1.349 0.479 1.184 -0.926 -0.199 -0.331 0.000
C -1.436 1.635 1.947 -1.436 1.635 1.947 -0.010 0.029 0.025 0.000
C -0.278 2.132 2.528 -0.278 2.132 2.528 -0.316 0.825 0.496 0.000
N -0.360 3.351 3.342 -0.360 3.351 3.342 -0.182 0.030 -0.035 0.000
O -1.454 3.884 3.455 -1.454 3.884 3.455 -0.023 0.055 0.039 0.000
O 0.671 3.759 3.856 0.671 3.759 3.856 0.058 -0.018 0.000 0.000
C 0.951 1.516 2.370 0.951 1.516 2.370 -1.577 4.046 2.435 0.000
C 0.827 0.462 1.625 1.018 0.364 1.596 10.214 -5.541 -1.686 1.271
H 3.880 -0.149 -1.775 3.880 -0.149 -1.775 -0.012 0.005 0.009 0.000
H 2.725 1.147 -1.135 2.725 1.147 -1.135 0.006 -0.025 -0.005 0.000
H 1.998 -1.444 -2.601 1.998 -1.444 -2.601 0.001 0.010 0.008 0.000
H 0.351 0.855 -1.383 0.351 0.855 -1.383 0.000 -0.001 0.002 0.000
H 0.497 0.995 -3.854 0.497 0.995 -3.854 0.007 0.001 0.004 0.000
H -0.161 -0.646 -3.988 -0.161 -0.646 -3.988 -0.002 -0.002 -0.005 0.000
H -1.502 -0.843 -1.330 -1.502 -0.843 -1.330 -0.009 0.008 -0.002 0.000
H -0.370 -2.071 -1.871 -0.370 -2.071 -1.871 0.003 -0.014 0.017 0.000
H 1.003 -1.738 0.155 1.003 -1.738 0.155 0.035 0.035 0.029 0.000
H -0.547 -2.766 1.810 -0.547 -2.766 1.810 -0.002 0.003 -0.017 0.000
H -2.401 -3.929 0.815 -2.401 -3.929 0.815 0.001 -0.014 0.003 0.000
H -2.238 -2.952 -0.740 -2.238 -2.952 -0.740 -0.004 0.000 -0.002 0.000
H -2.242 0.070 0.734 -2.242 0.070 0.734 -0.140 0.057 0.013 0.000
H -2.373 2.146 2.099 -2.373 2.146 2.099 0.020 -0.005 0.000 0.000
H 1.825 1.936 2.843 1.825 1.936 2.843 0.095 -0.317 -0.194 0.000
H 1.971 -0.128 1.452 1.971 -0.128 1.452 -3.044 1.548 0.452 0.000

Sum of the work: 1.271 eV. Energy above the relaxed shape: 1.394 eV

C#CCCC(=O)[C@@H](O)CO

20
positions, relaxed positions, forces, work
C 1.573 1.400 3.794 1.590 1.424 3.792 -0.041 0.333 1.436 0.002
C 1.686 1.216 2.625 1.669 1.202 2.610 0.081 -0.588 -2.385 0.021
C 1.731 0.905 1.173 1.718 0.922 1.178 0.108 1.259 0.407 0.011
C 0.388 0.418 0.683 0.373 0.414 0.669 -0.811 0.674 -0.609 0.009
C 0.367 0.090 -0.795 0.398 0.098 -0.802 -0.286 0.200 1.220 -0.008
O 1.359 0.014 -1.455 1.427 0.037 -1.443 1.866 0.061 -0.684 0.060
C -0.914 -0.195 -1.468 -0.923 -0.169 -1.496 -1.794 1.869 -1.325 0.051
O -0.706 -0.444 -2.852 -0.710 -0.426 -2.862 -1.751 -0.177 0.629 -0.001
C -1.659 -1.345 -0.889 -1.646 -1.365 -0.884 -0.127 -0.531 0.942 0.007
O -2.817 -1.630 -1.612 -2.811 -1.655 -1.616 -0.376 -0.038 0.275 -0.001
H 1.522 1.606 4.828 1.536 1.622 4.834 -0.044 0.021 0.244 0.001
H 1.983 1.830 0.611 1.999 1.824 0.635 0.020 -0.549 0.370 0.006
H 2.521 0.190 0.977 2.491 0.184 0.969 0.034 -0.162 -0.091 0.000
H 0.088 -0.469 1.190 0.089 -0.498 1.202 -0.166 -0.908 0.556 0.016
H -0.436 1.132 0.905 -0.421 1.135 0.867 0.603 -0.216 -0.151 0.007
H -1.571 0.741 -1.420 -1.558 0.716 -1.389 0.728 -1.039 0.192 0.021
H 0.219 -0.411 -2.979 0.249 -0.402 -2.988 1.779 0.045 -0.276 0.028
H -1.967 -1.138 0.143 -1.958 -1.148 0.137 0.044 0.013 -0.226 0.001
H -0.972 -2.195 -0.858 -0.963 -2.222 -0.870 -0.009 -0.252 -0.055 0.004
H -2.565 -1.675 -2.530 -2.546 -1.694 -2.541 0.142 -0.016 -0.471 0.004

Sum of the work: 0.239 eV. Energy above the relaxed shape: 0.236 eV